Reaction enthalpies from bond strengths, computed (isolated molecules, 298.15 K, bond dissociation enthalpies in kJ/mol, ±2 kJ/mol):

C#CCC(=O)C=CCC(C)(C)C + bromine (BrBr) -> CC(C)(C)CC=CBr + C#CCC(=O)Br
Broken: C-C in C#CCC(=O)C=CCC(C)(C)C 413.1, Br-Br in bromine (BrBr) 192.5
Formed: C-Br in CC(C)(C)CC=CBr 340.8, C-Br in C#CCC(=O)Br 288.0
ΔH = 605.6 - 628.8 = -23.2 kJ/mol

CC(=O)Nc1ccc(N)c(Cl)c1 + chlorine (ClCl) -> NCl + CC(=O)Nc1ccc(Cl)c(Cl)c1
Broken: N-C in CC(=O)Nc1ccc(N)c(Cl)c1 446.0, Cl-Cl in chlorine (ClCl) 242.0
Formed: N-Cl in NCl 256.4, C-Cl in CC(=O)Nc1ccc(Cl)c(Cl)c1 405.6
ΔH = 688.0 - 662.0 = 26.0 kJ/mol

COc1cc(S(N)(=O)=O)ccn1 + chloromethane (CCl) -> methane (C) + COc1cc(S(N)(=O)=O)c(Cl)cn1
Broken: H-C in COc1cc(S(N)(=O)=O)ccn1 486.7, C-Cl in chloromethane (CCl) 349.7
Formed: H-C in methane (C) 438.0, C-Cl in COc1cc(S(N)(=O)=O)c(Cl)cn1 404.6
ΔH = 836.4 - 842.6 = -6.2 kJ/mol